Bond dissociation enthalpies of CC(=O)CNS(=O)(=O)CO (calculated, isolated molecules, 298.15 K, ±0.5 kcal/mol)

bond: radicals formed | bond dissociation enthalpy (kcal/mol)
C-C: methyl radical, [CH3] + O=[C]CNS(=O)(=O)CO | 88.2
C-C: acetyl radical, C[C]=O + [CH2]NS(=O)(=O)CO | 80.3
C-N: [CH2]C(C)=O + [NH]S(=O)(=O)CO | 86.2
N-S: CC(=O)C[NH] + O=[S](=O)CO | 75.8
C-S: CC(=O)CN[S](=O)=O + [CH2]O | 72.1
C-O: [CH2]S(=O)(=O)NCC(C)=O + hydroxyl radical, [OH] | 97.1
C-H: [CH2]C(=O)CNS(=O)(=O)CO + hydrogen atom, [H] | 96.6
C-H: CC(=O)[CH]NS(=O)(=O)CO + hydrogen atom, [H] | 84.2
N-H: CC(=O)C[N]S(=O)(=O)CO + hydrogen atom, [H] | 106.9
C-H: CC(=O)CNS(=O)(=O)[CH]O + hydrogen atom, [H] | 94.6
O-H: CC(=O)CNS(=O)(=O)C[O] + hydrogen atom, [H] | 108.7